Calculated conformers (isolated molecules, atoms numbered as in the SMILES, hydrogens last, from a machine-learned potential, ±0.1 kcal/mol)

C=C(C)c1ccc(-c2cccs2)[nH]1:

| conformer | shape | ΔE (kcal/mol) |
| --- | --- | --- |
| 1 | C1-C2-C4-C5 172°; C6-C7-C8-C9 26° | 0.00 |
| 2 | C1-C2-C4-C5 0°; C6-C7-C8-C9 0° | 1.48 |

CC[C@H]1CCC[C@@H](SC)N1:

| conformer | shape | ΔE (kcal/mol) |
| --- | --- | --- |
| 1 | C1-C2-C3-C4 178°; C6-C7-S8-C9 60°; C2 on C3 equatorial; S8 on C7 equatorial | 0.00 |
| 2 | C1-C2-C3-C4 65°; C6-C7-S8-C9 60°; C2 on C3 equatorial; S8 on C7 equatorial | 0.25 |
| 3 | C1-C2-C3-C4 -65°; C6-C7-S8-C9 -173°; C2 on C3 equatorial; S8 on C7 equatorial | 1.40 |
| 4 | C1-C2-C3-C4 177°; C6-C7-S8-C9 -80°; C2 on C3 equatorial; S8 on C7 equatorial | 1.47 |
| 5 | C1-C2-C3-C4 66°; C6-C7-S8-C9 -169°; C2 on C3 equatorial; S8 on C7 equatorial | 1.99 |

CN[C@H]1CS[C@H]2CN[C@@H]3C[C@@]32[C@H]1COc1ccc2ccccc2c1:

| conformer | shape | ΔE (kcal/mol) |
| --- | --- | --- |
| 1 | C1-N2-C3-C4 62°; C11-C12-C13-O14 -79°; C12-C13-O14-C15 -66°; C13-O14-C15-C16 -57°; N2 on C3 axial; C7 on C6 equatorial; C10 on C11 equatorial; C9 on C11 axial; C13 on C12 equatorial | 0.00 |
| 2 | C1-N2-C3-C4 55°; C11-C12-C13-O14 49°; C12-C13-O14-C15 -178°; C13-O14-C15-C16 178°; N2 on C3 axial; C7 on C6 equatorial; C10 on C11 equatorial; C9 on C11 axial; C13 on C12 equatorial | 0.09 |
| 3 | C1-N2-C3-C4 70°; C11-C12-C13-O14 -177°; C12-C13-O14-C15 -174°; C13-O14-C15-C16 -6°; N2 on C3 axial; C7 on C6 equatorial; C10 on C11 equatorial; C9 on C11 axial; C13 on C12 equatorial | 0.25 |
| 4 | C1-N2-C3-C4 154°; C11-C12-C13-O14 -80°; C12-C13-O14-C15 -75°; C13-O14-C15-C16 171° | 1.60 |
| 5 | C1-N2-C3-C4 55°; C11-C12-C13-O14 50°; C12-C13-O14-C15 172°; C13-O14-C15-C16 10°; N2 on C3 axial; C7 on C6 equatorial; C10 on C11 equatorial; C9 on C11 axial; C13 on C12 equatorial | 1.91 |

COC(=O)/C=C\c1cccc(C(N)=O)c1:

| conformer | shape | ΔE (kcal/mol) |
| --- | --- | --- |
| 1 | C1-O2-C3-O4 0°; O2-C3-C5-C6 -177°; C5-C6-C7-C8 154°; C10-C11-C12-N13 -160°; C11-C12-N13-H24 173° | 0.00 |
| 2 | C1-O2-C3-O4 0°; O2-C3-C5-C6 -170°; C5-C6-C7-C8 153°; C10-C11-C12-N13 -161°; C11-C12-N13-H24 173° | 0.01 |
| 3 | C1-O2-C3-O4 0°; O2-C3-C5-C6 -178°; C5-C6-C7-C8 1°; C10-C11-C12-N13 -19°; C11-C12-N13-H24 -21° | 1.82 |
| 4 | C1-O2-C3-O4 0°; O2-C3-C5-C6 -177°; C5-C6-C7-C8 -33°; C10-C11-C12-N13 19°; C11-C12-N13-H24 172° | 1.86 |

O=C(/C=N/OCCO)c1ccc[nH]1:

| conformer | shape | ΔE (kcal/mol) |
| --- | --- | --- |
| 1 | O1-C2-C3-N4 -150°; C3-N4-O5-C6 -173°; N4-O5-C6-C7 -54°; O5-C6-C7-O8 83°; C6-C7-O8-H19 -49°; hydrogen bond O8-H···N4 2.13 Å | 0.00 |
| 2 | O1-C2-C3-N4 -165°; C3-N4-O5-C6 177°; N4-O5-C6-C7 -74°; O5-C6-C7-O8 76°; C6-C7-O8-H19 -178°; hydrogen bond N13-H···N4 2.13 Å; hydrogen bond N13-H···O8 2.18 Å | 0.51 |
| 3 | O1-C2-C3-N4 179°; C3-N4-O5-C6 178°; N4-O5-C6-C7 -75°; O5-C6-C7-O8 -61°; C6-C7-O8-H19 55°; hydrogen bond N13-H···N4 2.12 Å | 0.92 |
| 4 | O1-C2-C3-N4 179°; C3-N4-O5-C6 -179°; N4-O5-C6-C7 -174°; O5-C6-C7-O8 66°; C6-C7-O8-H19 -60°; hydrogen bond N13-H···N4 2.11 Å | 0.95 |

O=C(/C=N\OCCO)c1ccc[nH]1:

| conformer | shape | ΔE (kcal/mol) |
| --- | --- | --- |
| 1 | O1-C2-C3-N4 120°; C3-N4-O5-C6 174°; N4-O5-C6-C7 -170°; O5-C6-C7-O8 64°; C6-C7-O8-H19 -60° | 0.00 |
| 2 | O1-C2-C3-N4 129°; C3-N4-O5-C6 170°; N4-O5-C6-C7 -68°; O5-C6-C7-O8 -56°; C6-C7-O8-H19 176°; hydrogen bond N13-H···O5 2.18 Å; hydrogen bond N13-H···O8 2.07 Å | 0.38 |
| 3 | O1-C2-C3-N4 -117°; C3-N4-O5-C6 -163°; N4-O5-C6-C7 90°; O5-C6-C7-O8 -54°; C6-C7-O8-H19 -46°; hydrogen bond N13-H···O8 1.97 Å | 0.55 |
| 4 | O1-C2-C3-N4 -100°; C3-N4-O5-C6 169°; N4-O5-C6-C7 -76°; O5-C6-C7-O8 -59°; C6-C7-O8-H19 57° | 1.11 |